# Electron affinities of radicals (computed, gas phase, 298.15 K, ±0.02 eV)

| radical | anion | electron affinity (eV) |
| --- | --- | --- |
| C#CC1[CH]C(=O)N(CC)CC1 | C#CC1[CH-]C(=O)N(CC)CC1 | 1.621 |
| [C]#CC1CCN(CC)C(=O)C1 | [C-]#CC1CCN(CC)C(=O)C1 | 3.242 |
| [NH]C(=O)C=CCc1ccc(C(F)(F)F)cc1 | [NH-]C(=O)C=CCc1ccc(C(F)(F)F)cc1 | 3.275 |